**Computed reaction enthalpies from bond strengths (isolated molecules, 298.15 K, bond dissociation enthalpies in kcal/mol, ±0.5 kcal/mol)**

C=CC1CN1C(C)=O + ammonia (N) -> C=CC1CN1C(N)=O + methane (C); broken C-C in C=CC1CN1C(C)=O 89.7, N-H in ammonia (N) 107.2; formed C-N in C=CC1CN1C(N)=O 101.0, C-H in methane (C) 104.7; ΔH 196.9 - 205.7 = -8.8 kcal/mol